## Bond dissociation enthalpies of CSCC=CN (computed, isolated molecules, 298.15 K, from a machine-learned potential, ±0.4 kcal/mol)

bond: radicals formed | bond dissociation enthalpy (kcal/mol)
C-H: CSC[C]=CN + [H] (hydrogen atom) | 110.8
C-H: CSCC=[C]N + [H] (hydrogen atom) | 107.5
C-N: [CH]=CCSC + [NH2] (amino radical) | 102.8
C-C: [CH2]SC + [CH]=CN | 95.9
C-H: [CH2]SCC=CN + [H] (hydrogen atom) | 94.1
N-H: CSCC=C[NH] + [H] (hydrogen atom) | 87.9
C-H: CS[CH]C=CN + [H] (hydrogen atom) | 82.4
C-S: [CH3] (methyl radical) + NC=CC[S] | 72.9
C-S: C[S] + [CH2]C=CN | 57.1